Electron affinities of radicals, calculated (isolated molecules, 298.15 K, machine-learned potential, ±2 kJ/mol):

radical        anion           electron affinity (kJ/mol)
COCSSC[CH]C#N  COCSSC[CH-]C#N  193.8